Relaxed molecules: calculated positions (Å); atoms in the order of the SMILES, hydrogens last

**CS/C=C/[C@H](C=O)CCl**

{"atoms": ["C", "S", "C", "C", "C", "C", "O", "C", "Cl", "H", "H", "H", "H", "H", "H", "H", "H", "H"],
 "positions": [[-3.129, -1.165, -1.524], [-2.704, -0.099, -0.135], [-0.989, -0.412, -0.046], [-0.097, 0.496, 0.361], [1.353, 0.181, 0.58], [1.62, 0.179, 2.074], [2.386, 0.929, 2.626], [2.285, 1.159, -0.112], [2.121, 1.037, -1.884], [-2.816, -2.188, -1.327], [-2.681, -0.805, -2.445], [-4.212, -1.141, -1.617], [-0.676, -1.422, -0.294], [-0.417, 1.51, 0.577], [1.548, -0.834, 0.223], [1.034, -0.563, 2.644], [3.321, 0.953, 0.133], [2.056, 2.183, 0.166]]}

C5 [C@H]: H15, C6, C8 anticlockwise seen from C4
C3=C4 E: S2 and C5 on opposite sides

**CN(Cc1ccncc1)C(=O)C[S@](C)=O**

{"atoms": ["C", "N", "C", "C", "C", "C", "N", "C", "C", "C", "O", "C", "S", "C", "O", "H", "H", "H", "H", "H", "H", "H", "H", "H", "H", "H", "H", "H", "H"],
 "positions": [[-1.332, 1.285, -1.127], [-0.28, 0.287, -1.268], [-0.671, -1.107, -1.207], [-1.105, -1.543, 0.172], [-0.74, -0.85, 1.32], [-1.161, -1.336, 2.554], [-1.9, -2.435, 2.716], [-2.245, -3.091, 1.604], [-1.88, -2.689, 0.326], [1.033, 0.583, -1.411], [1.91, -0.269, -1.494], [1.419, 2.046, -1.438], [1.836, 2.666, 0.226], [3.218, 1.579, 0.567], [0.732, 2.248, 1.128], [-2.218, 0.783, -0.75], [-1.054, 2.044, -0.401], [-1.578, 1.744, -2.087], [-1.484, -1.28, -1.916], [0.188, -1.695, -1.524], [-0.154, 0.061, 1.269], [-0.891, -0.809, 3.459], [-2.848, -3.979, 1.743], [-2.2, -3.264, -0.533], [0.638, 2.709, -1.801], [2.311, 2.156, -2.051], [4.017, 1.789, -0.141], [3.536, 1.824, 1.577], [2.902, 0.543, 0.49]]}

**C=C[C@H](OC/C=C/c1ccncc1)C(C)=O**

{"atoms": ["C", "C", "C", "O", "C", "C", "C", "C", "C", "C", "N", "C", "C", "C", "C", "O", "H", "H", "H", "H", "H", "H", "H", "H", "H", "H", "H", "H", "H", "H", "H"],
 "positions": [[3.556, -1.279, 0.298], [3.29, -1.667, -0.947], [2.083, -1.233, -1.724], [1.307, -0.346, -0.954], [0.373, 0.358, -1.742], [-0.624, 1.049, -0.877], [-0.664, 0.946, 0.454], [-1.638, 1.612, 1.325], [-2.792, 2.245, 0.858], [-3.648, 2.852, 1.764], [-3.447, 2.876, 3.088], [-2.348, 2.265, 3.531], [-1.43, 1.627, 2.705], [1.294, -2.495, -2.103], [0.261, -2.968, -1.119], [1.555, -3.08, -3.13], [2.904, -0.593, 0.818], [4.439, -1.633, 0.807], [3.944, -2.351, -1.473], [2.402, -0.766, -2.662], [0.894, 1.088, -2.374], [-0.152, -0.326, -2.423], [-1.34, 1.664, -1.409], [0.086, 0.342, 0.948], [-3.039, 2.258, -0.193], [-4.548, 3.342, 1.415], [-2.191, 2.284, 4.601], [-0.559, 1.15, 3.131], [0.709, -3.042, -0.128], [-0.124, -3.932, -1.438], [-0.55, -2.246, -1.044]]}

C3 [C@H]: H20, O4, C14 anticlockwise seen from C2
C6=C7 E: C5 and C8 on opposite sides